# Computed conformers (gas phase, atoms numbered as in the SMILES, hydrogens last, from a machine-learned potential, ±0.1 kcal/mol)

## CC(C)[C@@H]1C(=O)NC(=O)[C@@H]1CC(=O)O

| conformer | shape | ΔE (kcal/mol) |
| --- | --- | --- |
| 1 | C1-C2-C4-C5 -76°; C8-C10-C11-C12 169°; C10-C11-C12-O13 -5°; C11-C12-O14-H27 179° | 0.00 |
| 2 | C1-C2-C4-C5 49°; C8-C10-C11-C12 173°; C10-C11-C12-O13 143°; C11-C12-O14-H27 -178° | 1.51 |
| 3 | C1-C2-C4-C5 -75°; C8-C10-C11-C12 74°; C10-C11-C12-O13 32°; C11-C12-O14-H27 -178° | 1.64 |
| 4 | C1-C2-C4-C5 49°; C8-C10-C11-C12 62°; C10-C11-C12-O13 -142°; C11-C12-O14-H27 180° | 2.61 |
| 5 | C1-C2-C4-C5 -48°; C8-C10-C11-C12 -59°; C10-C11-C12-O13 -2°; C11-C12-O14-H27 -179° | 2.75 |

## CO[C@@]1(NCC2CCCC2)Cc2cccnc2C1

| conformer | shape | ΔE (kcal/mol) |
| --- | --- | --- |
| 1 | C1-O2-C3-N4 62°; O2-C3-N4-C5 46°; C3-N4-C5-C6 174°; N4-C5-C6-C7 57° | 0.00 |
| 2 | C1-O2-C3-N4 -60°; O2-C3-N4-C5 -49°; C3-N4-C5-C6 175°; N4-C5-C6-C7 -63° | 0.16 |
| 3 | C1-O2-C3-N4 59°; O2-C3-N4-C5 70°; C3-N4-C5-C6 -166°; N4-C5-C6-C7 -178° | 0.48 |
| 4 | C1-O2-C3-N4 -57°; O2-C3-N4-C5 -69°; C3-N4-C5-C6 169°; N4-C5-C6-C7 -179° | 0.49 |
| 5 | C1-O2-C3-N4 -58°; O2-C3-N4-C5 -67°; C3-N4-C5-C6 173°; N4-C5-C6-C7 63° | 0.55 |

## c1ccc(CS[C@@H]2NCC[C@@H]3C[C@@H]32)cc1

| conformer | shape | ΔE (kcal/mol) |
| --- | --- | --- |
| 1 | C3-C4-C5-S6 103°; C4-C5-S6-C7 -60°; C5-S6-C7-N8 -63° | 0.00 |
| 2 | C3-C4-C5-S6 107°; C4-C5-S6-C7 -61°; C5-S6-C7-N8 -59° | 0.43 |
| 3 | C3-C4-C5-S6 68°; C4-C5-S6-C7 56°; C5-S6-C7-N8 -92° | 0.73 |
| 4 | C3-C4-C5-S6 86°; C4-C5-S6-C7 -169°; C5-S6-C7-N8 64° | 1.70 |
| 5 | C3-C4-C5-S6 87°; C4-C5-S6-C7 -178°; C5-S6-C7-N8 -65° | 2.01 |

## c1ccc(CS[C@@H]2NCC[C@@H]3C[C@H]32)cc1

| conformer | shape | ΔE (kcal/mol) |
| --- | --- | --- |
| 1 | C3-C4-C5-S6 112°; C4-C5-S6-C7 -58°; C5-S6-C7-N8 -55° | 0.00 |
| 2 | C3-C4-C5-S6 62°; C4-C5-S6-C7 59°; C5-S6-C7-N8 175° | 0.80 |
| 3 | C3-C4-C5-S6 119°; C4-C5-S6-C7 -88°; C5-S6-C7-N8 54°; S6 on C7 equatorial; C12 on C11 equatorial; C12 on C13 equatorial | 0.89 |
| 4 | C3-C4-C5-S6 108°; C4-C5-S6-C7 -98°; C5-S6-C7-N8 52°; S6 on C7 equatorial; C12 on C11 equatorial; C12 on C13 equatorial | 0.93 |
| 5 | C3-C4-C5-S6 90°; C4-C5-S6-C7 172°; C5-S6-C7-N8 -58° | 2.02 |

## O=[N+]([O-])c1ccc(CC=C=CF)cc1

| conformer | shape | ΔE (kcal/mol) |
| --- | --- | --- |
| 1 | O1-N2-C4-C5 180°; C6-C7-C8-C9 -82°; C7-C8-C9-C10 3° | 0.00 |
| 2 | O1-N2-C4-C5 180°; C6-C7-C8-C9 117°; C7-C8-C9-C10 113° | 0.26 |
| 3 | O1-N2-C4-C5 179°; C6-C7-C8-C9 96°; C7-C8-C9-C10 117° | 0.49 |
| 4 | O1-N2-C4-C5 1°; C6-C7-C8-C9 92°; C7-C8-C9-C10 119° | 0.51 |

## COC[C@@H]1O[C@H]1C(=O)O

| conformer | shape | ΔE (kcal/mol) |
| --- | --- | --- |
| 1 | C1-O2-C3-C4 71°; O2-C3-C4-O5 -90°; O5-C6-C7-O8 -174°; C6-C7-O9-H17 -6°; hydrogen bond O9-H···O5 2.02 Å | 0.00 |
| 2 | C1-O2-C3-C4 -177°; O2-C3-C4-O5 54°; O5-C6-C7-O8 -176°; C6-C7-O9-H17 -6°; hydrogen bond O9-H···O5 2.00 Å | 0.04 |
| 3 | C1-O2-C3-C4 -93°; O2-C3-C4-O5 46°; O5-C6-C7-O8 -176°; C6-C7-O9-H17 -6°; hydrogen bond O9-H···O5 2.01 Å | 0.23 |
| 4 | C1-O2-C3-C4 -72°; O2-C3-C4-O5 170°; O5-C6-C7-O8 -176°; C6-C7-O9-H17 -6°; hydrogen bond O9-H···O5 2.03 Å | 0.54 |
| 5 | C1-O2-C3-C4 175°; O2-C3-C4-O5 162°; O5-C6-C7-O8 29°; C6-C7-O9-H17 -178° | 0.64 |